Geometry and vibrations, calculated (gas phase, Å, at the energy minimum)

C#C[C@@H](Cc1ccncc1)N=O, C9H8N2O:

Vibrational wavenumbers, cm⁻¹: 31, 56, 71, 109, 138, 188, 256, 309, 355, 385, 419, 496, 507, 652, 660, 675, 678, 721, 743, 762, 801, 854, 883, 889, 980, 986, 1003, 1009, 1086, 1094, 1111, 1182, 1214, 1240, 1248, 1273, 1322, 1372, 1378, 1447, 1484, 1533, 1612, 1615, 1650, 2178, 3050, 3065, 3118, 3173, 3174, 3192, 3196, 3460
Zero-point energy: 94.5 kcal/mol
Entropy at 298.15 K (vibrations below 60 cm^-1 counted as 60): 436.1 J/(mol K)
Rotational constants (GHz): 1.578, 0.709, 0.619

20
C#C[C@@H](Cc1ccncc1)N=O C9H8N2O
C -1.664 -0.335 -1.566
C 0.651 2.220 1.188
N 0.847 1.711 2.407
N -0.936 -2.347 -0.286
C 0.623 1.458 0.027
H 1.435 -1.642 -0.987
H 0.457 1.932 -0.930
H 1.165 -1.519 1.514
C 0.764 -0.791 -1.108
H 1.084 -0.229 -1.983
C 0.809 0.082 0.114
C -2.512 0.511 -1.687
C -0.641 -1.350 -1.393
O -1.977 -2.182 0.283
H 1.184 -0.011 3.475
C 1.014 -0.457 1.381
C 1.024 0.390 2.483
H -3.262 1.255 -1.793
H 0.511 3.292 1.138
H -0.578 -1.987 -2.279

CS(=O)(=O)c1c[nH]c2cc(CN)ccc12, C10H12N2O2S:

Vibrational wavenumbers, cm⁻¹: 39, 44, 76, 99, 130, 193, 216, 220, 245, 265, 296, 325, 356, 369, 427, 445, 464, 478, 515, 547, 573, 614, 631, 633, 759, 766, 788, 817, 824, 855, 864, 895, 949, 970, 976, 977, 1016, 1039, 1069, 1111, 1159, 1164, 1176, 1185, 1254, 1264, 1295, 1327, 1352, 1356, 1373, 1375, 1421, 1439, 1460, 1463, 1482, 1511, 1546, 1562, 1618, 1658, 1677, 2996, 3052, 3058, 3162, 3174, 3174, 3200, 3205, 3272, 3503, 3594, 3681
Zero-point energy: 134.5 kcal/mol
Entropy at 298.15 K (vibrations below 60 cm^-1 counted as 60): 490.2 J/(mol K)
Rotational constants (GHz): 1.446, 0.288, 0.256

27
CS(=O)(=O)c1c[nH]c2cc(CN)ccc12 C10H12N2O2S
H -2.567 -1.843 0.004
O 1.758 -0.254 -3.330
C 0.108 -0.167 -0.621
H 0.241 2.070 -2.969
H 2.216 1.261 1.587
H 1.964 0.914 -0.846
H -2.144 -1.755 -2.474
C -1.520 -1.286 -1.735
H 0.478 -1.436 4.296
C -0.682 -0.498 1.684
C 0.620 0.476 3.603
C -0.816 -0.679 0.309
N -0.007 -0.557 4.422
C 1.220 0.545 -0.155
H 1.694 0.590 3.784
C -0.367 -0.568 -1.916
N -1.791 -1.353 -0.400
H 0.067 -0.317 5.401
H -1.394 -0.896 2.393
H 0.156 1.429 3.865
C 0.417 0.217 2.130
H -1.214 1.506 -3.853
C 1.355 0.725 1.208
S 0.330 -0.231 -3.461
O -0.329 -1.056 -4.431
H 0.338 1.719 -4.718
C -0.133 1.445 -3.776

C=C(Br)/C=C/C(C)(C)C, C8H13Br:

Vibrational wavenumbers, cm⁻¹: 38, 94, 103, 169, 204, 236, 283, 296, 308, 340, 356, 388, 411, 456, 534, 542, 601, 690, 786, 865, 893, 947, 948, 960, 963, 977, 990, 1051, 1056, 1203, 1244, 1245, 1303, 1316, 1338, 1398, 1402, 1424, 1430, 1486, 1491, 1494, 1510, 1510, 1526, 1636, 1700, 3026, 3027, 3032, 3102, 3105, 3107, 3109, 3111, 3113, 3146, 3155, 3164, 3262
Zero-point energy: 118.1 kcal/mol
Entropy at 298.15 K (vibrations below 60 cm^-1 counted as 60): 432.2 J/(mol K)
Rotational constants (GHz): 2.092, 0.505, 0.446

22
C=C(Br)/C=C/C(C)(C)C C8H13Br
C -2.511 1.781 -2.359
H 1.658 -1.751 -0.838
H -3.464 1.840 -2.859
H 1.943 0.778 -0.680
H 1.271 1.654 0.703
H 2.376 -1.916 0.770
H 2.646 0.572 0.924
C 0.774 -0.460 0.670
H -0.173 -1.360 2.409
C 0.492 -0.528 2.175
C -2.191 0.764 -1.555
H 1.422 -0.670 2.728
Br -3.473 -0.613 -1.295
H 0.021 0.392 2.522
H 0.792 -2.621 0.431
C -0.916 0.648 -0.863
C -0.543 -0.342 -0.046
C 1.440 -1.768 0.229
C 1.709 0.708 0.383
H -1.790 2.572 -2.518
H -1.241 -1.154 0.135
H -0.242 1.474 -1.065

[C-]#[N+]COc1ccccc1, C8H7NO:

Vibrational wavenumbers, cm⁻¹: 45, 86, 161, 226, 235, 303, 386, 419, 511, 537, 608, 635, 701, 765, 794, 833, 905, 940, 980, 1000, 1017, 1046, 1099, 1113, 1126, 1172, 1199, 1259, 1313, 1346, 1362, 1431, 1493, 1514, 1535, 1642, 1653, 2178, 3068, 3152, 3188, 3196, 3208, 3215, 3220
Zero-point energy: 82.7 kcal/mol
Entropy at 298.15 K (vibrations below 60 cm^-1 counted as 60): 384.2 J/(mol K)
Rotational constants (GHz): 3.184, 0.885, 0.751

17
[C-]#[N+]COc1ccccc1 C8H7NO
H -2.489 -0.627 -0.319
C 0.842 -0.083 1.742
H -0.767 -1.227 0.912
O -0.951 0.103 -1.479
H 2.470 2.443 0.190
C -0.085 -0.406 0.751
C -0.081 0.318 -0.434
H 0.843 -0.650 2.662
C -1.193 -3.267 -1.355
C -1.994 -0.794 -1.276
C 0.841 1.341 -0.640
H 0.819 1.880 -1.576
C 1.758 1.647 0.353
H 2.476 1.177 2.325
C 1.761 0.938 1.552
N -1.556 -2.154 -1.318
H -2.694 -0.639 -2.091

O=C1C[C@@H]([N+](=O)[O-])CCN1Cc1ccccc1, C12H14N2O3:

Vibrational wavenumbers, cm⁻¹: 19, 31, 51, 54, 86, 95, 183, 207, 240, 289, 307, 347, 385, 392, 410, 445, 488, 500, 554, 592, 627, 634, 643, 702, 711, 722, 768, 803, 828, 862, 876, 898, 916, 935, 961, 976, 990, 1008, 1018, 1020, 1050, 1079, 1098, 1123, 1135, 1173, 1195, 1201, 1210, 1233, 1247, 1274, 1293, 1330, 1338, 1355, 1364, 1373, 1380, 1390, 1397, 1408, 1455, 1478, 1488, 1489, 1496, 1533, 1536, 1608, 1634, 1654, 1728, 3014, 3050, 3061, 3064, 3076, 3121, 3125, 3134, 3141, 3165, 3182, 3189, 3198, 3208
Zero-point energy: 158.8 kcal/mol
Entropy at 298.15 K (vibrations below 60 cm^-1 counted as 60): 507.2 J/(mol K)
Rotational constants (GHz): 0.776, 0.348, 0.309

31
O=C1C[C@@H]([N+](=O)[O-])CCN1Cc1ccccc1 C12H14N2O3
H 1.012 -3.520 -0.943
H -0.316 -2.134 -2.714
O -3.052 -2.253 0.069
C -0.366 -0.386 -1.461
H 0.471 -3.403 0.723
N -1.855 -2.168 0.295
C 1.649 0.715 -0.577
C -0.108 2.102 2.485
O -1.356 -1.650 1.281
C -0.502 3.363 2.043
C -0.191 3.769 0.752
H -1.048 4.022 2.702
H -0.349 1.782 3.489
H -0.220 0.266 -2.324
H 0.745 3.229 -1.105
C 1.280 -1.623 -0.061
C -0.933 -1.714 -1.919
H -1.072 0.122 -0.796
C 0.509 2.914 -0.096
C -0.934 -2.710 -0.772
H 0.902 0.274 1.984
C 0.595 1.253 1.641
H -1.942 -1.575 -2.304
H -0.496 4.745 0.401
O 2.258 -1.638 0.666
C 0.908 1.655 0.341
H 2.614 0.444 -0.158
H -1.392 -3.651 -1.065
H 1.804 1.191 -1.547
N 0.920 -0.530 -0.795
C 0.465 -2.893 -0.236

NC(=O)CC(F)(F)F, C3H4F3NO:

Vibrational wavenumbers, cm⁻¹: 38, 89, 179, 314, 333, 346, 403, 509, 531, 543, 593, 644, 722, 864, 908, 942, 1078, 1148, 1196, 1279, 1298, 1388, 1399, 1470, 1638, 1780, 3090, 3165, 3608, 3744
Zero-point energy: 50.4 kcal/mol
Entropy at 298.15 K (vibrations below 60 cm^-1 counted as 60): 366.2 J/(mol K)
Rotational constants (GHz): 3.755, 1.405, 1.266

12
NC(=O)CC(F)(F)F C3H4F3NO
C -0.777 -0.419 -0.124
H -1.621 0.267 -0.176
C 0.034 -0.238 -1.378
F -0.672 -0.582 -2.456
H -1.152 -1.438 -0.112
O -0.109 -1.014 2.082
N 0.680 0.949 1.290
F 0.415 1.044 -1.556
H 1.233 1.073 2.118
F 1.146 -0.975 -1.370
H 0.846 1.540 0.498
C -0.022 -0.206 1.182